Enthalpies of isomers (computed, gas phase, 298.15 K):

C5H8OS (±0.17 kcal/mol):

isomer: enthalpy above the lowest of these (kcal/mol)
- C=CC/C(O)=C/S: 0.0
- C=CC/C(O)=C\S: 3.9

C13H18S (±0.2 kcal/mol):

- CS/C=C\c1cccc(C(C)(C)C)c1: 0.0
- CS/C=C/c1cccc(C(C)(C)C)c1: 0.1

C7H10ClFO2 (±0.5 kcal/mol):

- C=C[C@@H](CCl)OC(=O)CCF: 0.0
- C=C[C@@H](CF)OC(=O)CCCl: 0.2